Computed geometry and vibrations (gas phase, Å, at the energy minimum)

C1CSCC[C@H]2SCNC[C@H]2C1, C9H17NS2

29
C1CSCC[C@H]2SCNC[C@H]2C1 C9H17NS2
H 2.1321 -1.5384 -0.9631
C 0.3062 -0.2387 2.4618
C 1.0841 -0.3986 1.1456
H -0.8453 3.2032 -0.0790
C -1.0097 1.1863 -0.7713
C -0.6245 -1.3368 -2.8313
H 1.9141 -1.0880 1.3141
H 1.5482 0.5496 0.8665
S -1.3456 2.0267 1.9000
H 1.4165 -0.0672 -1.6229
H 0.5118 2.2240 0.4229
H 1.2497 -2.0658 -3.0368
H 0.9173 -0.6322 3.2771
H -0.4196 1.2243 3.8651
H -0.6018 -0.8449 2.4417
H -2.0259 1.4398 -1.0745
H -1.0079 -1.9684 -3.6305
H 0.0227 -2.0052 0.2456
S -1.9316 -1.2721 -1.5898
C 0.2879 -0.9797 -0.0269
C -1.0443 -0.2816 -0.3412
C -0.5658 2.2111 0.2744
C -0.0452 1.1954 2.8412
C 1.1866 -1.0809 -1.2563
N 0.5861 -1.9199 -2.2868
H -0.4705 -0.3272 -3.2330
H 0.8491 1.8211 2.8092
H -1.6891 -0.3495 0.5373
H -0.3857 1.3134 -1.6592

Harmonic vibrations (cm^-1): 73, 117, 145, 171, 223, 233, 242, 289, 302, 346, 357, 377, 428, 447, 464, 531, 549, 647, 683, 700, 718, 795, 822, 831, 857, 886, 935, 950, 954, 997, 1003, 1021, 1049, 1064, 1110, 1119, 1152, 1160, 1166, 1198, 1204, 1222, 1246, 1265, 1272, 1291, 1295, 1312, 1325, 1337, 1363, 1372, 1382, 1391, 1407, 1414, 1463, 1468, 1480, 1482, 1489, 1492, 1507, 1517, 2931, 2970, 3027, 3032, 3034, 3037, 3039, 3061, 3063, 3071, 3075, 3077, 3085, 3094, 3106, 3121, 3519
Zero-point energy: 160.8 kcal/mol
Entropy at 298.15 K (vibrations below 60 cm^-1 counted as 60): 438.8 J/(mol K)
Rotational constants (GHz): 1.285, 0.493, 0.421

CCC(O)(O)CBr, C4H9BrO2

16
CCC(O)(O)CBr C4H9BrO2
O -0.9746 0.0825 -1.2994
Br 0.4173 -2.6845 -2.0286
H 0.6944 -0.1059 1.5931
H -0.9589 2.1881 0.4060
C -0.1225 1.7880 0.9796
H -1.0557 -0.1152 1.3789
C -0.1194 0.2663 0.9704
H -1.0527 -2.1445 -0.1092
C -0.0395 -1.8368 -0.3430
O 1.3023 0.1057 -0.8947
H 0.8041 2.1799 0.5663
H 0.6636 -2.2206 0.3876
H -0.8573 1.0230 -1.4556
H -0.2266 2.1579 1.9976
H 1.4716 -0.3622 -1.7213
C 0.0538 -0.3217 -0.4275

Harmonic vibrations (cm^-1): 82, 110, 146, 223, 242, 294, 329, 355, 428, 446, 548, 608, 692, 796, 802, 879, 982, 1021, 1024, 1093, 1122, 1173, 1242, 1263, 1333, 1351, 1365, 1414, 1436, 1471, 1484, 1512, 1520, 3045, 3054, 3100, 3115, 3119, 3139, 3190, 3758, 3831
Zero-point energy: 83.1 kcal/mol
Entropy at 298.15 K (vibrations below 60 cm^-1 counted as 60): 384.7 J/(mol K)
Rotational constants (GHz): 4.880, 0.790, 0.787

CC(=O)Oc1coc(S(C)(=O)=O)n1, C6H7NO5S

20
CC(=O)Oc1coc(S(C)(=O)=O)n1 C6H7NO5S
H 2.9595 -0.0662 -1.8236
C 1.3333 0.6676 0.4554
N 0.5014 0.1485 -0.3846
S 2.9520 1.2993 0.0884
H 2.2448 1.5486 -2.1386
C -0.5789 -0.1722 0.4070
H 4.0159 1.3762 -1.9347
C -0.3393 0.1743 1.6963
C 3.0378 1.0003 -1.6410
O -1.6345 -0.7508 -0.2234
H -4.0484 -1.0030 -1.1502
O 3.8962 0.4681 0.7631
H -3.3540 -2.5884 -0.8492
O 0.9190 0.7256 1.7233
O 2.9250 2.7065 0.3275
H -0.8759 0.1156 2.6188
H -4.6345 -1.9710 0.2267
O -2.8156 -0.8893 1.6930
C -2.7347 -1.0844 0.5140
C -3.7690 -1.7054 -0.3681

Harmonic vibrations (cm^-1): 17, 44, 66, 98, 104, 122, 190, 192, 252, 291, 301, 342, 378, 414, 445, 517, 561, 597, 615, 664, 730, 765, 773, 787, 926, 959, 981, 995, 1008, 1055, 1073, 1122, 1184, 1219, 1260, 1318, 1345, 1360, 1397, 1414, 1452, 1457, 1480, 1487, 1566, 1623, 1826, 3069, 3070, 3145, 3174, 3189, 3195, 3353
Zero-point energy: 87.2 kcal/mol
Entropy at 298.15 K (vibrations below 60 cm^-1 counted as 60): 476.9 J/(mol K)
Rotational constants (GHz): 2.224, 0.330, 0.306

CS(=O)(=O)C1CCN(C(=O)Nc2ccon2)CC1, C10H15N3O4S

33
CS(=O)(=O)C1CCN(C(=O)Nc2ccon2)CC1 C10H15N3O4S
C 0.1318 -0.1082 -4.5194
N -0.2058 -1.1696 0.8826
H 1.9511 -0.1440 -0.4505
H -1.5104 -2.0735 -0.4396
C -0.6854 -0.3084 -1.3751
H -1.4584 -0.2839 -2.1446
O 1.5128 1.2794 -2.8126
O 1.0784 0.0089 2.3556
C 0.5815 -0.9877 -1.8859
O 2.4685 -0.8471 -3.6772
O -2.0665 2.7998 4.6177
C -0.0899 2.1503 3.8334
C -1.2195 -1.0594 -0.1557
H 2.4854 -1.6804 -1.1370
H -0.3997 3.6915 5.4123
H -0.4518 0.7211 -1.0971
H -2.1132 -0.5668 0.2145
H 0.9610 2.0306 3.6652
N -2.3340 1.8282 3.6587
H 0.3497 -1.9731 -2.3023
C -0.7392 2.9648 4.6962
H -2.0428 0.1279 1.9770
H -0.1240 -1.1377 -4.7547
C -0.0036 -0.1986 1.8412
H 0.6993 -2.8691 0.1308
S 1.3402 -0.0829 -3.2289
C 1.6181 -1.1329 -0.7708
N -1.1390 0.5067 2.1976
H 0.6164 0.3607 -5.3726
H 1.6954 -1.9140 1.2407
C -1.1607 1.4561 3.2062
C 0.9932 -1.8563 0.4161
H -0.7388 0.4675 -4.2215

Harmonic vibrations (cm^-1): 17, 32, 38, 62, 84, 114, 115, 158, 188, 205, 232, 256, 292, 311, 328, 351, 370, 409, 420, 452, 476, 503, 508, 528, 575, 594, 632, 703, 761, 771, 772, 780, 800, 825, 862, 890, 897, 916, 941, 958, 967, 971, 992, 999, 1025, 1037, 1069, 1083, 1123, 1144, 1167, 1177, 1189, 1209, 1240, 1281, 1299, 1303, 1323, 1330, 1351, 1371, 1376, 1379, 1390, 1401, 1418, 1459, 1461, 1466, 1484, 1489, 1502, 1510, 1525, 1541, 1646, 1750, 3036, 3040, 3043, 3046, 3061, 3063, 3101, 3120, 3136, 3156, 3166, 3179, 3276, 3322, 3643
Zero-point energy: 165.8 kcal/mol
Entropy at 298.15 K (vibrations below 60 cm^-1 counted as 60): 551.2 J/(mol K)
Rotational constants (GHz): 0.919, 0.162, 0.158

CC(=O)OCC(=O)C(N)=O, C5H7NO4

17
CC(=O)OCC(=O)C(N)=O C5H7NO4
H -1.1548 -0.0267 1.3047
H 3.1148 -1.5954 2.5435
C -0.4715 0.6574 0.8045
O 0.9244 -0.3436 3.0102
H -0.3542 1.5433 1.4241
N 2.6313 -1.2043 1.7574
H -0.9464 0.9439 -3.1096
H -2.4913 1.4717 -2.4557
H 2.9910 -1.2994 0.8249
H -2.3313 -0.1714 -3.1374
C 0.8680 -0.0191 0.6424
C -1.4233 0.0858 -1.2393
C 1.4770 -0.5440 1.9454
O -1.4650 -1.0611 -0.8825
O 1.4428 -0.1374 -0.4111
O -0.9757 1.0876 -0.4450
C -1.8360 0.6127 -2.5767

Harmonic vibrations (cm^-1): 43, 61, 65, 92, 114, 196, 293, 311, 321, 352, 392, 452, 522, 599, 606, 624, 676, 722, 840, 860, 1001, 1036, 1065, 1073, 1105, 1150, 1269, 1293, 1378, 1410, 1431, 1452, 1481, 1488, 1607, 1771, 1795, 1814, 3067, 3088, 3143, 3144, 3183, 3599, 3742
Zero-point energy: 79.7 kcal/mol
Entropy at 298.15 K (vibrations below 60 cm^-1 counted as 60): 431.8 J/(mol K)
Rotational constants (GHz): 3.277, 0.725, 0.679